Electron affinities of radicals (computed, isolated molecules, 298.15 K, ±0.5 kcal/mol)

| radical | anion | electron affinity (kcal/mol) |
| --- | --- | --- |
| [O]B(O)CC1CCSC1 | [O-]B(O)CC1CCSC1 | 74.3 |